Calculated bond lengths and angles (gas phase, atoms numbered as in the SMILES, hydrogens last):

COCc1ccc(CC#N)cc1:

{"bond": "C1-O2", "length_angstrom": 1.412}
{"bond": "O2-C3", "length_angstrom": 1.411}
{"bond": "C3-C4", "length_angstrom": 1.509}
{"bond": "C4:C5", "length_angstrom": 1.396}
{"bond": "C5:C6", "length_angstrom": 1.385}
{"bond": "C6:C7", "length_angstrom": 1.397}
{"bond": "C7-C8", "length_angstrom": 1.514}
{"bond": "C8-C9", "length_angstrom": 1.461}
{"bond": "C9#N10", "length_angstrom": 1.156}
{"bond": "C7:C11", "length_angstrom": 1.388}
{"bond": "C11:C12", "length_angstrom": 1.394}
{"bond": "C12:C4", "length_angstrom": 1.388}
{"bond": "C1-H13", "length_angstrom": 1.094}
{"bond": "C1-H14", "length_angstrom": 1.093}
{"bond": "C1-H15", "length_angstrom": 1.086}
{"bond": "C3-H16", "length_angstrom": 1.096}
{"bond": "C3-H17", "length_angstrom": 1.090}
{"bond": "C5-H18", "length_angstrom": 1.082}
{"bond": "C6-H19", "length_angstrom": 1.083}
{"bond": "C8-H20", "length_angstrom": 1.091}
{"bond": "C8-H21", "length_angstrom": 1.091}
{"bond": "C11-H22", "length_angstrom": 1.082}
{"bond": "C12-H23", "length_angstrom": 1.082}

{"angle": "C1-O2-C3", "value_degrees": 112.1}
{"angle": "O2-C3-C4", "value_degrees": 113.1}
{"angle": "C3-C4-C5", "value_degrees": 119.9}
{"angle": "C3-C4-C12", "value_degrees": 121.3}
{"angle": "C5-C4-C12", "value_degrees": 118.8}
{"angle": "C4-C5-C6", "value_degrees": 120.4}
{"angle": "C5-C6-C7", "value_degrees": 120.6}
{"angle": "C6-C7-C8", "value_degrees": 118.3}
{"angle": "C6-C7-C11", "value_degrees": 119.1}
{"angle": "C8-C7-C11", "value_degrees": 122.6}
{"angle": "C7-C8-C9", "value_degrees": 113.8}
{"angle": "C8-C9-N10", "value_degrees": 179.4}
{"angle": "C7-C11-C12", "value_degrees": 120.1}
{"angle": "C11-C12-C4", "value_degrees": 121.0}

COCc1ccc(OC(C)=O)cc1:

{"bond": "C1-O2", "length_angstrom": 1.413}
{"bond": "O2-C3", "length_angstrom": 1.412}
{"bond": "C3-C4", "length_angstrom": 1.509}
{"bond": "C4:C5", "length_angstrom": 1.391}
{"bond": "C5:C6", "length_angstrom": 1.391}
{"bond": "C6:C7", "length_angstrom": 1.384}
{"bond": "C7-O8", "length_angstrom": 1.393}
{"bond": "O8-C9", "length_angstrom": 1.363}
{"bond": "C9-C10", "length_angstrom": 1.498}
{"bond": "C9=O11", "length_angstrom": 1.198}
{"bond": "C7:C12", "length_angstrom": 1.386}
{"bond": "C12:C13", "length_angstrom": 1.388}
{"bond": "C13:C4", "length_angstrom": 1.394}
{"bond": "C1-H14", "length_angstrom": 1.094}
{"bond": "C1-H15", "length_angstrom": 1.086}
{"bond": "C1-H16", "length_angstrom": 1.093}
{"bond": "C3-H17", "length_angstrom": 1.090}
{"bond": "C3-H18", "length_angstrom": 1.096}
{"bond": "C5-H19", "length_angstrom": 1.082}
{"bond": "C6-H20", "length_angstrom": 1.080}
{"bond": "C10-H21", "length_angstrom": 1.088}
{"bond": "C10-H22", "length_angstrom": 1.088}
{"bond": "C10-H23", "length_angstrom": 1.084}
{"bond": "C12-H24", "length_angstrom": 1.080}
{"bond": "C13-H25", "length_angstrom": 1.081}

{"angle": "C1-O2-C3", "value_degrees": 112.0}
{"angle": "O2-C3-C4", "value_degrees": 113.1}
{"angle": "C3-C4-C5", "value_degrees": 121.2}
{"angle": "C3-C4-C13", "value_degrees": 119.9}
{"angle": "C5-C4-C13", "value_degrees": 119.0}
{"angle": "C4-C5-C6", "value_degrees": 121.1}
{"angle": "C5-C6-C7", "value_degrees": 118.7}
{"angle": "C6-C7-O8", "value_degrees": 121.2}
{"angle": "C6-C7-C12", "value_degrees": 121.4}
{"angle": "O8-C7-C12", "value_degrees": 117.4}
{"angle": "C7-O8-C9", "value_degrees": 117.7}
{"angle": "O8-C9-C10", "value_degrees": 109.8}
{"angle": "O8-C9-O11", "value_degrees": 123.9}
{"angle": "C10-C9-O11", "value_degrees": 126.2}

COCc1ccc(OC(F)(F)F)cc1:

{"bond": "C1-O2", "length_angstrom": 1.412}
{"bond": "O2-C3", "length_angstrom": 1.411}
{"bond": "C3-C4", "length_angstrom": 1.508}
{"bond": "C4:C5", "length_angstrom": 1.391}
{"bond": "C5:C6", "length_angstrom": 1.388}
{"bond": "C6:C7", "length_angstrom": 1.386}
{"bond": "C7-O8", "length_angstrom": 1.392}
{"bond": "O8-C9", "length_angstrom": 1.344}
{"bond": "C9-F10", "length_angstrom": 1.334}
{"bond": "C9-F11", "length_angstrom": 1.334}
{"bond": "C9-F12", "length_angstrom": 1.319}
{"bond": "C7:C13", "length_angstrom": 1.389}
{"bond": "C13:C14", "length_angstrom": 1.390}
{"bond": "C14:C4", "length_angstrom": 1.392}
{"bond": "C1-H15", "length_angstrom": 1.086}
{"bond": "C1-H16", "length_angstrom": 1.094}
{"bond": "C1-H17", "length_angstrom": 1.093}
{"bond": "C3-H18", "length_angstrom": 1.096}
{"bond": "C3-H19", "length_angstrom": 1.090}
{"bond": "C5-H20", "length_angstrom": 1.082}
{"bond": "C6-H21", "length_angstrom": 1.080}
{"bond": "C13-H22", "length_angstrom": 1.078}
{"bond": "C14-H23", "length_angstrom": 1.081}

{"angle": "C1-O2-C3", "value_degrees": 112.0}
{"angle": "O2-C3-C4", "value_degrees": 113.0}
{"angle": "C3-C4-C5", "value_degrees": 121.4}
{"angle": "C3-C4-C14", "value_degrees": 119.9}
{"angle": "C5-C4-C14", "value_degrees": 118.6}
{"angle": "C4-C5-C6", "value_degrees": 120.9}
{"angle": "C5-C6-C7", "value_degrees": 119.3}
{"angle": "C6-C7-O8", "value_degrees": 113.9}
{"angle": "C6-C7-C13", "value_degrees": 121.2}
{"angle": "O8-C7-C13", "value_degrees": 124.9}
{"angle": "C7-O8-C9", "value_degrees": 120.5}
{"angle": "O8-C9-F10", "value_degrees": 112.7}
{"angle": "O8-C9-F11", "value_degrees": 112.8}
{"angle": "O8-C9-F12", "value_degrees": 107.4}

COCc1ccc(OC)cc1:

{"bond": "C1-O2", "length_angstrom": 1.411}
{"bond": "O2-C3", "length_angstrom": 1.414}
{"bond": "C3-C4", "length_angstrom": 1.506}
{"bond": "C4:C5", "length_angstrom": 1.385}
{"bond": "C5:C6", "length_angstrom": 1.397}
{"bond": "C6:C7", "length_angstrom": 1.389}
{"bond": "C7-O8", "length_angstrom": 1.360}
{"bond": "O8-C9", "length_angstrom": 1.414}
{"bond": "C7:C10", "length_angstrom": 1.399}
{"bond": "C10:C11", "length_angstrom": 1.381}
{"bond": "C11:C4", "length_angstrom": 1.399}
{"bond": "C1-H12", "length_angstrom": 1.095}
{"bond": "C1-H13", "length_angstrom": 1.086}
{"bond": "C1-H14", "length_angstrom": 1.093}
{"bond": "C3-H15", "length_angstrom": 1.097}
{"bond": "C3-H16", "length_angstrom": 1.090}
{"bond": "C5-H17", "length_angstrom": 1.083}
{"bond": "C6-H18", "length_angstrom": 1.079}
{"bond": "C9-H19", "length_angstrom": 1.091}
{"bond": "C9-H20", "length_angstrom": 1.091}
{"bond": "C9-H21", "length_angstrom": 1.085}
{"bond": "C10-H22", "length_angstrom": 1.081}
{"bond": "C11-H23", "length_angstrom": 1.082}

{"angle": "C1-O2-C3", "value_degrees": 112.0}
{"angle": "O2-C3-C4", "value_degrees": 113.2}
{"angle": "C3-C4-C5", "value_degrees": 121.4}
{"angle": "C3-C4-C11", "value_degrees": 120.2}
{"angle": "C5-C4-C11", "value_degrees": 118.4}
{"angle": "C4-C5-C6", "value_degrees": 121.6}
{"angle": "C5-C6-C7", "value_degrees": 119.2}
{"angle": "C6-C7-O8", "value_degrees": 124.5}
{"angle": "C6-C7-C10", "value_degrees": 119.8}
{"angle": "O8-C7-C10", "value_degrees": 115.7}
{"angle": "C7-O8-C9", "value_degrees": 116.8}
{"angle": "C7-C10-C11", "value_degrees": 120.1}
{"angle": "C10-C11-C4", "value_degrees": 120.9}